Electron affinities of radicals (calculated, isolated molecules, 298.15 K, from a machine-learned potential, ±1.8 kJ/mol)

radical: anion; electron affinity (kJ/mol)
CC(=O)[CH]N=[N+]=[N-]: CC(=O)[CH-]N=[N+]=[N-]; 175
[CH2]C(=O)OCN=[N+]=[N-]: [CH2-]C(=O)OCN=[N+]=[N-]; 209
[CH2]C(=O)CN=[N+]=[N-]: [CH2-]C(=O)CN=[N+]=[N-]; 224